**Heats of reaction, calculated (isolated molecules, 298.15 K, machine-learned potential, ±0.9 kcal/mol)**

reaction	type	heat of reaction (kcal/mol)	Gibbs energy of reaction (kcal/mol)
C#CCC(=O)C(=O)Cc1ccc(OC)cc1 + CO ⇌ C#CCC(O)(OC)C(=O)Cc1ccc(OC)cc1	addition of methanol to the carbonyl group	-12.3	1.5